## Conformers, computed (isolated molecules, atoms numbered as in the SMILES, hydrogens last, machine-learned potential, ±0.4 kJ/mol)

### c1ccc(CNc2ccsc2)cc1

| conformer | shape | ΔE (kJ/mol) |
| --- | --- | --- |
| 1 | C3-C4-C5-N6 -28°; C4-C5-N6-C7 -76°; C5-N6-C7-C8 -167° | 0.0 |
| 2 | C3-C4-C5-N6 149°; C4-C5-N6-C7 -77°; C5-N6-C7-C8 -166° | 0.1 |
| 3 | C3-C4-C5-N6 -57°; C4-C5-N6-C7 -177°; C5-N6-C7-C8 169° | 0.7 |
| 4 | C3-C4-C5-N6 -17°; C4-C5-N6-C7 -64°; C5-N6-C7-C8 172° | 2.8 |

### O=C(c1nnn[nH]1)[C@H]1CCC[C@H]2CNCC[C@@H]21

| conformer | shape | ΔE (kJ/mol) |
| --- | --- | --- |
| 1 | O1-C2-C3-N4 -178°; O1-C2-C8-C9 -94°; C2 on C8 equatorial; C13 on C12 equatorial; C16 on C17 equatorial; C11 on C12 equatorial; C8 on C17 equatorial | 0.0 |
| 2 | O1-C2-C3-N4 -180°; O1-C2-C8-C9 114°; C2 on C8 equatorial; C13 on C12 equatorial; C16 on C17 equatorial; C11 on C12 equatorial; C8 on C17 equatorial | 1.5 |
| 3 | O1-C2-C3-N4 -179°; O1-C2-C8-C9 -60°; C2 on C8 equatorial; C13 on C12 equatorial; C16 on C17 equatorial; C11 on C12 equatorial; C8 on C17 equatorial | 1.8 |
| 4 | O1-C2-C3-N4 -177°; O1-C2-C8-C9 -101° | 22.7 |
| 5 | O1-C2-C3-N4 -176°; O1-C2-C8-C9 -97° | 25.7 |